Vibrations, computed (gas phase, harmonic)

N[C@@H](CO)CO[C@H](N)c1nnc(F)s1, C6H11FN4O2S

Harmonic vibrations (cm^-1): 28, 55, 77, 117, 121, 148, 161, 199, 238, 270, 282, 288, 357, 378, 386, 404, 447, 496, 505, 546, 599, 624, 627, 648, 726, 761, 788, 851, 865, 899, 951, 988, 1040, 1082, 1097, 1117, 1134, 1140, 1167, 1205, 1214, 1233, 1257, 1294, 1296, 1347, 1370, 1407, 1414, 1422, 1444, 1454, 1502, 1514, 1525, 1563, 1655, 1673, 3012, 3020, 3030, 3056, 3083, 3094, 3496, 3505, 3583, 3596, 3704
Zero-point energy: 5.305 eV
Entropy at 298.15 K (vibrations below 60 cm^-1 counted as 60): 493.9 J/(mol K)
Rotational constants (GHz): 1.115, 0.358, 0.282

FC(F)(F)OC=C=CCc1ccccc1, C11H9F3O

Harmonic vibrations (cm^-1): 17, 26, 39, 64, 86, 137, 148, 247, 267, 310, 326, 410, 413, 448, 470, 537, 555, 591, 604, 627, 629, 711, 753, 759, 777, 832, 845, 861, 886, 929, 933, 990, 1007, 1018, 1025, 1050, 1087, 1102, 1172, 1193, 1200, 1204, 1212, 1224, 1233, 1295, 1313, 1337, 1365, 1367, 1460, 1481, 1490, 1534, 1634, 1654, 2036, 3044, 3097, 3139, 3171, 3181, 3190, 3198, 3208, 3238
Zero-point energy: 4.797 eV
Entropy at 298.15 K (vibrations below 60 cm^-1 counted as 60): 488.1 J/(mol K)
Rotational constants (GHz): 1.238, 0.307, 0.261

C=C[C@@H](Nc1ccc(N)cc1)C(=O)O, C10H12N2O2

Harmonic vibrations (cm^-1): 38, 52, 77, 90, 115, 160, 196, 242, 247, 290, 325, 370, 400, 415, 461, 513, 558, 567, 596, 648, 652, 665, 715, 743, 754, 784, 812, 819, 843, 870, 916, 937, 940, 956, 998, 1025, 1029, 1040, 1101, 1151, 1180, 1207, 1227, 1265, 1295, 1304, 1323, 1332, 1360, 1369, 1400, 1445, 1461, 1517, 1563, 1646, 1661, 1682, 1691, 1842, 3029, 3156, 3166, 3178, 3184, 3187, 3199, 3246, 3560, 3563, 3599, 3659
Zero-point energy: 5.741 eV
Entropy at 298.15 K (vibrations below 60 cm^-1 counted as 60): 478.3 J/(mol K)
Rotational constants (GHz): 1.460, 0.373, 0.322

C=Cc1nc2ccc(C(N)=O)cc2[nH]1, C10H9N3O

Harmonic vibrations (cm^-1): 50, 69, 85, 130, 171, 214, 267, 314, 330, 381, 384, 430, 446, 485, 510, 540, 583, 587, 621, 631, 680, 750, 760, 780, 788, 843, 855, 908, 926, 955, 969, 1002, 1018, 1045, 1098, 1108, 1150, 1225, 1248, 1304, 1310, 1320, 1368, 1388, 1440, 1455, 1482, 1528, 1560, 1623, 1627, 1668, 1696, 1752, 3154, 3190, 3204, 3208, 3213, 3249, 3599, 3679, 3731
Zero-point energy: 4.841 eV
Entropy at 298.15 K (vibrations below 60 cm^-1 counted as 60): 449.4 J/(mol K)
Rotational constants (GHz): 2.156, 0.351, 0.303

C=CO[C@@H](/C=C/C(C)C)CCO, C10H18O2

Harmonic vibrations (cm^-1): 33, 39, 72, 99, 124, 136, 143, 191, 243, 245, 262, 277, 289, 328, 370, 414, 442, 466, 505, 534, 614, 698, 715, 806, 835, 840, 863, 898, 910, 931, 977, 985, 989, 1004, 1007, 1026, 1062, 1100, 1118, 1129, 1153, 1215, 1223, 1232, 1260, 1300, 1325, 1342, 1348, 1360, 1375, 1382, 1393, 1403, 1406, 1421, 1447, 1457, 1470, 1495, 1500, 1510, 1518, 1520, 1682, 1727, 3009, 3016, 3017, 3030, 3033, 3043, 3095, 3098, 3104, 3109, 3113, 3116, 3144, 3156, 3180, 3205, 3276, 3814
Zero-point energy: 7.237 eV
Entropy at 298.15 K (vibrations below 60 cm^-1 counted as 60): 493.0 J/(mol K)
Rotational constants (GHz): 1.024, 0.611, 0.473

C=CC[C@@H](F)Cc1ccc(N)cc1, C11H14FN

Harmonic vibrations (cm^-1): 32, 42, 59, 91, 97, 165, 209, 269, 289, 316, 336, 389, 405, 417, 459, 473, 515, 555, 634, 653, 658, 731, 800, 830, 832, 852, 862, 885, 939, 950, 966, 971, 1012, 1032, 1034, 1057, 1101, 1118, 1144, 1161, 1196, 1200, 1235, 1278, 1305, 1312, 1317, 1327, 1344, 1357, 1390, 1410, 1458, 1471, 1478, 1495, 1560, 1633, 1658, 1676, 1694, 3026, 3044, 3054, 3092, 3098, 3141, 3164, 3166, 3167, 3181, 3184, 3235, 3569, 3671
Zero-point energy: 6.195 eV
Entropy at 298.15 K (vibrations below 60 cm^-1 counted as 60): 474.3 J/(mol K)
Rotational constants (GHz): 1.377, 0.392, 0.349